## Tautomeric equilibria (calculated, isolated molecules, 298.15 K, from a machine-learned potential, ±0.3 kcal/mol)

tautomer A            tautomer B            ΔH (A to B) (kcal/mol)  ΔG (A to B) (kcal/mol)  B at equilibrium (%)
C=C(C)C=C(O)O         C=C(C)CC(=O)O         -21.0                   -21.3                   >99
NCN1CC(F)C=C1O        NCN1CC(F)CC1=O        -21.6                   -22.7                   >99
CCNC(S)=NF            CCNC(=S)NF            -4.1                    -3.7                    >99
CCN=C(S)NF            CCNC(=S)NF            -13.3                   -12.7                   >99
COC(O)=CN(C)C=O       COC(=O)CN(C)C=O       -21.1                   -21.8                   >99
CC(O)=CC(O)Br         CC(=O)CC(O)Br         -10.2                   -10.1                   >99
C=C(O)CC(O)Br         CC(=O)CC(O)Br         -12.8                   -13.1                   >99
C=CCC#CC=[N+]([O-])O  C=CCC#CC[N+](=O)[O-]  -7.3                    -7.4                    >99
CSC=C(O)OCCN          CSCC(=O)OCCN          -23.0                   -23.6                   >99